**Computed geometry of C=CC[C@](N)(S)C#N, C5H8N2S (gas phase, Å, at the energy minimum)**

Rotational constants (GHz): 2.422, 1.238, 1.018

16
C5H8N2S
C -0.318 -0.807 -0.019
H -1.231 -1.288 0.334
C 0.743 -0.848 1.035
H 2.726 -1.295 1.589
S -1.378 1.612 0.958
N 0.508 1.275 -0.965
H 0.331 2.242 -1.201
C 1.984 -1.275 0.804
H -2.521 0.924 1.084
H 1.257 1.224 -0.286
H 0.021 -1.333 -0.913
C -0.670 0.629 -0.448
H 2.282 -1.628 -0.174
N -2.510 0.494 -2.316
C -1.690 0.571 -1.505
H 0.468 -0.497 2.022